**Geometry and vibrations of OCCc1cc2ccnc(CN[C@@H]3CCNC3)c2[nH]1, C14H20N4O (computed, gas phase, Å, at the energy minimum)**

39
OCCc1cc2ccnc(CN[C@@H]3CCNC3)c2[nH]1
H 0.5951 -2.8243 -1.2261
C 0.1978 2.8074 -1.4299
C 1.3993 -3.0012 1.4723
H 1.7709 -1.6828 3.7930
H 1.7415 -3.9726 3.4261
C -3.0196 3.2720 -0.3189
H -1.7747 2.6679 1.3285
N 1.5070 -0.9897 -2.6365
N -0.7175 0.9964 -0.4816
H 1.3563 -0.9326 0.7876
C 0.2016 0.5321 -1.3900
H 1.1201 -3.7704 0.7520
H -1.2514 4.1473 0.5201
C 1.7689 1.3927 -2.9882
H -0.9978 -2.2054 -1.6601
H 2.2708 2.1891 -3.5187
H -2.2749 3.5524 -2.0814
H -3.6976 3.8357 0.3183
C 0.7956 1.6461 -2.0133
H 0.3615 -0.1697 2.8090
N 0.8516 -2.0640 3.6030
N -0.4728 -1.7304 0.2897
H 0.0520 -3.8650 2.9412
O -2.9450 3.9795 -1.5388
H -3.4454 2.2749 -0.4720
C 0.5716 -0.7742 -1.7202
H -0.8913 -1.4016 2.6724
H 2.4787 -2.8635 1.4024
C 1.0138 -3.3469 2.9151
C 0.6654 -1.6654 1.2055
C 2.0761 0.0721 -3.2504
C -1.6537 3.1490 0.3552
H -1.1022 -2.4630 0.5967
H 2.8243 -0.1730 -3.9921
H -1.1836 0.3760 0.1622
C 0.1865 -1.2249 2.6092
C -0.0876 -1.9782 -1.1003
C -0.7064 2.3692 -0.4899
H 0.4151 3.8389 -1.6506

Vibrational wavenumbers, cm⁻¹: 23, 28, 34, 49, 60, 69, 129, 149, 160, 207, 236, 280, 284, 301, 326, 354, 385, 449, 456, 459, 492, 526, 565, 588, 609, 614, 618, 644, 654, 719, 756, 776, 789, 802, 841, 847, 865, 873, 884, 905, 937, 942, 956, 967, 979, 1001, 1014, 1039, 1047, 1054, 1077, 1089, 1095, 1099, 1126, 1146, 1172, 1195, 1203, 1215, 1226, 1237, 1256, 1281, 1286, 1306, 1317, 1326, 1339, 1342, 1348, 1358, 1365, 1375, 1386, 1404, 1428, 1448, 1465, 1477, 1481, 1489, 1495, 1496, 1501, 1513, 1517, 1519, 1581, 1621, 1652, 3009, 3014, 3021, 3034, 3044, 3051, 3063, 3069, 3101, 3105, 3112, 3113, 3120, 3178, 3202, 3247, 3504, 3507, 3594, 3789
Zero-point energy: 884 kJ/mol
Entropy at 298.15 K (vibrations below 60 cm^-1 counted as 60): 559.9 J/(mol K)
Rotational constants (GHz): 0.508, 0.245, 0.184